Electron affinities of radicals (calculated, gas phase, 298.15 K, from a machine-learned potential, ±3 kJ/mol)

{"radical": "[CH2]C(=O)Nc1cccc(C=CCOC(C)=O)c1", "anion": "[CH2-]C(=O)Nc1cccc(C=CCOC(C)=O)c1", "electron_affinity_kj_per_mol": 198.7}
{"radical": "CC(=O)Nc1cccc(C=CCC[O])c1", "anion": "CC(=O)Nc1cccc(C=CCC[O-])c1", "electron_affinity_kj_per_mol": 216.1}
{"radical": "[CH2]C(=O)Nc1cccc(C=CC[N+](=O)[O-])c1", "anion": "[CH2-]C(=O)Nc1cccc(C=CC[N+](=O)[O-])c1", "electron_affinity_kj_per_mol": 216.2}
{"radical": "[CH2]C(=O)Nc1cccc(C=CCCO)c1", "anion": "[CH2-]C(=O)Nc1cccc(C=CCCO)c1", "electron_affinity_kj_per_mol": 226.9}
{"radical": "[CH2]C(=O)Nc1cccc(C=CCS(C)(=O)=O)c1", "anion": "[CH2-]C(=O)Nc1cccc(C=CCS(C)(=O)=O)c1", "electron_affinity_kj_per_mol": 234.2}
{"radical": "CC(=O)Nc1cccc(C=C[CH]S(C)(=O)=O)c1", "anion": "CC(=O)Nc1cccc(C=C[CH-]S(C)(=O)=O)c1", "electron_affinity_kj_per_mol": 234.8}
{"radical": "[CH2]C(=O)OCC=Cc1cccc(NC(C)=O)c1", "anion": "[CH2-]C(=O)OCC=Cc1cccc(NC(C)=O)c1", "electron_affinity_kj_per_mol": 241.8}
{"radical": "[CH2]S(=O)(=O)CC=Cc1cccc(NC(C)=O)c1", "anion": "[CH2-]S(=O)(=O)CC=Cc1cccc(NC(C)=O)c1", "electron_affinity_kj_per_mol": 254.7}
{"radical": "CC(=O)[N]c1cccc(C=CCOC(C)=O)c1", "anion": "CC(=O)[N-]c1cccc(C=CCOC(C)=O)c1", "electron_affinity_kj_per_mol": 274.3}
{"radical": "CC(=O)[N]c1cccc(C=CC[N+](=O)[O-])c1", "anion": "CC(=O)[N-]c1cccc(C=CC[N+](=O)[O-])c1", "electron_affinity_kj_per_mol": 292.3}
{"radical": "CC(=O)[N]c1cccc(C=CCS(C)(=O)=O)c1", "anion": "CC(=O)[N-]c1cccc(C=CCS(C)(=O)=O)c1", "electron_affinity_kj_per_mol": 306.4}